**Calculated conformers (gas phase, atoms numbered as in the SMILES, hydrogens last, machine-learned potential, ±0.004 eV)**

Br[C@@H]1CCCC[C@H]1C1CC1

{"conformer": "1", "shape": "C6-C7-C8-C9 -74°; Br1 on C2 equatorial; C8 on C7 equatorial", "relative_energy_ev": 0.000}
{"conformer": "2", "shape": "C6-C7-C8-C9 52°; Br1 on C2 equatorial; C8 on C7 equatorial", "relative_energy_ev": 0.044}
{"conformer": "3", "shape": "C6-C7-C8-C9 63°; Br1 on C2 equatorial; C8 on C7 equatorial", "relative_energy_ev": 0.161}
{"conformer": "4", "shape": "C6-C7-C8-C9 -82°", "relative_energy_ev": 0.237}
{"conformer": "5", "shape": "C6-C7-C8-C9 -152°", "relative_energy_ev": 0.263}

Br[C@@H]1CCCC[C@H]1Cc1ccccc1

{"conformer": "1", "shape": "C6-C7-C8-C9 63°; C7-C8-C9-C10 89°; Br1 on C2 equatorial; C8 on C7 equatorial", "relative_energy_ev": 0.000}
{"conformer": "2", "shape": "C6-C7-C8-C9 -64°; C7-C8-C9-C10 105°; Br1 on C2 equatorial; C8 on C7 equatorial", "relative_energy_ev": 0.012}
{"conformer": "3", "shape": "C6-C7-C8-C9 -175°; C7-C8-C9-C10 69°; Br1 on C2 axial; C8 on C7 axial", "relative_energy_ev": 0.076}
{"conformer": "4", "shape": "C6-C7-C8-C9 -149°; C7-C8-C9-C10 56°; Br1 on C2 equatorial; C8 on C7 equatorial", "relative_energy_ev": 0.152}
{"conformer": "5", "shape": "C6-C7-C8-C9 67°; C7-C8-C9-C10 92°; Br1 on C2 axial; C8 on C7 axial", "relative_energy_ev": 0.229}

C#C[C@@H]1CCCC[C@@H]1Br

{"conformer": "1", "shape": "C2 on C3 axial; Br9 on C8 equatorial", "relative_energy_ev": 0.000}
{"conformer": "2", "shape": "C2 on C3 equatorial; Br9 on C8 axial", "relative_energy_ev": 0.014}
{"conformer": "3", "shape": "differs in other angles", "relative_energy_ev": 0.281}
{"conformer": "4", "shape": "differs in other angles", "relative_energy_ev": 0.285}

C#C[C@@H]1CCCC[C@H]1Br

{"conformer": "1", "shape": "C2 on C3 axial; Br9 on C8 axial", "relative_energy_ev": 0.000}
{"conformer": "2", "shape": "C2 on C3 equatorial; Br9 on C8 equatorial", "relative_energy_ev": 0.022}
{"conformer": "3", "shape": "differs in other angles", "relative_energy_ev": 0.266}

C#C[C@@H]1CCCC[C@H]1C(F)(F)F

{"conformer": "1", "shape": "C7-C8-C9-F10 -171°; C2 on C3 equatorial; C9 on C8 equatorial", "relative_energy_ev": 0.000}
{"conformer": "2", "shape": "C7-C8-C9-F10 -53°", "relative_energy_ev": 0.163}
{"conformer": "3", "shape": "C7-C8-C9-F10 179°", "relative_energy_ev": 0.183}
{"conformer": "4", "shape": "C7-C8-C9-F10 178°", "relative_energy_ev": 0.201}
{"conformer": "5", "shape": "C7-C8-C9-F10 -60°", "relative_energy_ev": 0.269}

C#C[C@@H]1CCCC[C@H]1C=O

{"conformer": "1", "shape": "C7-C8-C9-O10 133°; C2 on C3 axial; C9 on C8 axial", "relative_energy_ev": 0.000}
{"conformer": "2", "shape": "C7-C8-C9-O10 2°; C2 on C3 equatorial; C9 on C8 equatorial", "relative_energy_ev": 0.008}
{"conformer": "3", "shape": "C7-C8-C9-O10 -95°; C2 on C3 equatorial; C9 on C8 equatorial", "relative_energy_ev": 0.025}
{"conformer": "4", "shape": "C7-C8-C9-O10 -10°; C2 on C3 axial; C9 on C8 axial", "relative_energy_ev": 0.032}
{"conformer": "5", "shape": "C7-C8-C9-O10 -128°; C2 on C3 axial; C9 on C8 axial", "relative_energy_ev": 0.136}